Electron affinities of radicals, computed (isolated molecules, 298.15 K, machine-learned potential, ±2 kJ/mol)

radical: anion | electron affinity (kJ/mol)
[NH]c1cccc2cc(O)[nH]c12: [NH-]c1cccc2cc(O)[nH]c12 | 150.0
Nc1cccc2cc([O])[nH]c12: Nc1cccc2cc([O-])[nH]c12 | 195.9
Nc1cccc2c1[N]C(O)=C2: Nc1cccc2cc(O)[n-]c12 | 222.8
[NH]c1cccc2cc(S)[nH]c12: [NH-]c1cccc2cc(S)[nH]c12 | 170.7
Nc1cccc2cc([S])[nH]c12: Nc1cccc2cc([S-])[nH]c12 | 225.9
Nc1cccc2c1[N]C(S)=C2: Nc1cccc2cc(S)[n-]c12 | 241.3
[O]C(=O)c1cc2cccc(-c3ccccc3)c2[nH]1: O=C([O-])c1cc2cccc(-c3ccccc3)c2[nH]1 | 384.1
O=C(O)C1=Cc2cccc(-c3ccccc3)c2[N]1: O=C(O)c1cc2cccc(-c3ccccc3)c2[n-]1 | 329.5
[O]C(=O)c1cc2cccc(C(=O)O)c2[nH]1: O=C([O-])c1cc2cccc(C(=O)O)c2[nH]1 | 387.1
[O]C(=O)c1cccc2cc(C(=O)O)[nH]c12: O=C(O)c1cc2cccc(C(=O)[O-])c2[nH]1 | 392.8
O=C(O)C1=Cc2cccc(C(=O)O)c2[N]1: O=C(O)c1cc2cccc(C(=O)O)c2[n-]1 | 375.4
[O]C(=O)c1cc2cccc(CO)c2[nH]1: O=C([O-])c1cc2cccc(CO)c2[nH]1 | 379.1
O=C(O)C1=Cc2cccc(CO)c2[N]1: O=C(O)c1cc2cccc(CO)c2[n-]1 | 344.3
[O]C(=O)c1cc2cccc(S)c2[nH]1: O=C([O-])c1cc2cccc(S)c2[nH]1 | 390.5
O=C(O)c1cc2cccc([S])c2[nH]1: O=C(O)c1cc2cccc([S-])c2[nH]1 | 255.4
O=C(O)C1=Cc2cccc(S)c2[N]1: O=C(O)c1cc2cccc(S)c2[n-]1 | 321.2